## Electron affinities of radicals, calculated (isolated molecules, 298.15 K, from a machine-learned potential, ±0.02 eV)

{"radical": "O=C[CH]C(=O)OC(F)(F)F", "anion": "O=C[CH-]C(=O)OC(F)(F)F", "electron_affinity_ev": 3.738}